Bond dissociation enthalpies, calculated (gas phase, 298.15 K, ±0.5 kcal/mol):

CC(=O)NCC(C)C[N+](=O)[O-]:

bond: radicals formed; bond dissociation enthalpy (kcal/mol)
C-N: [CH2]C(C)CNC(C)=O + O=[N+][O-]; 64.0
C-C: [CH2]NC(C)=O + C[CH]C[N+](=O)[O-]; 84.1
C-C: methyl radical, [CH3] + CC(CN[C]=O)C[N+](=O)[O-]; 88.9
C-C: CC(=O)NC[CH]C[N+](=O)[O-] + methyl radical, [CH3]; 90.3
C-C: C[CH]CNC(C)=O + [CH2][N+](=O)[O-]; 91.9
C-H: CC(=O)N[CH]C(C)C[N+](=O)[O-] + hydrogen atom, [H]; 94.0
C-N: acetyl radical, C[C]=O + CC(C[NH])C[N+](=O)[O-]; 97.5
C-H: C[C](CNC(C)=O)C[N+](=O)[O-] + hydrogen atom, [H]; 97.5
C-N: CC([NH])=O + [CH2]C(C)C[N+](=O)[O-]; 97.9
C-H: CC(=O)NCC(C)[CH][N+](=O)[O-] + hydrogen atom, [H]; 98.2
C-H: [CH2]C(=O)NCC(C)C[N+](=O)[O-] + hydrogen atom, [H]; 99.1
C-H: [CH2]C(CNC(C)=O)C[N+](=O)[O-] + hydrogen atom, [H]; 102.2
N-H: CC(=O)[N]CC(C)C[N+](=O)[O-] + hydrogen atom, [H]; 108.3

FC(F)(F)Oc1c[nH]cn1:

C-O: F[C](F)F + [O]c1c[nH]cn1; 75.4
N-H: FC(F)(F)OC1=C[N]C=N1 + hydrogen atom, [H]; 91.4
C-O: [O]C(F)(F)F + [c]1c[nH]cn1; 114.1
C-H: FC(F)(F)Oc1c[nH][c]n1 + hydrogen atom, [H]; 117.5
C-H: FC(F)(F)Oc1[c][nH]cn1 + hydrogen atom, [H]; 122.1
C-F: fluorine atom, [F] + F[C](F)Oc1c[nH]cn1; 127.1

FC(F)c1nnsn1:

C-H: F[C](F)c1nnsn1 + hydrogen atom, [H]; 95.8
C-C: F[CH]F + [c]1nnsn1; 106.1
C-F: fluorine atom, [F] + F[CH]c1nnsn1; 106.8

FC(F)(F)OC1CCC(C2CO2)CC1:

C-C: FC(F)(F)OC1CC[CH]CC1 + [CH]1CO1; 95.1
C-H: FC(F)(F)OC1CC[C](C2CO2)CC1 + hydrogen atom, [H]; 95.1
C-H: FC(F)(F)O[C]1CCC(C2CO2)CC1 + hydrogen atom, [H]; 98.3
C-H: FC(F)(F)OC1[CH]CC(C2CO2)CC1 + hydrogen atom, [H]; 99.3
C-H: FC(F)(F)OC1C[CH]C(C2CO2)CC1 + hydrogen atom, [H]; 99.8
C-O: [O]C(F)(F)F + [CH]1CCC(C2CO2)CC1; 100.1
C-H: FC(F)(F)OC1CCC([C]2CO2)CC1 + hydrogen atom, [H]; 101.9
C-H: FC(F)(F)OC1CCC(C2[CH]O2)CC1 + hydrogen atom, [H]; 103.3
C-O: F[C](F)F + [O]C1CCC(C2CO2)CC1; 105.1
C-F: fluorine atom, [F] + F[C](F)OC1CCC(C2CO2)CC1; 127.1